# Enthalpies of isomers, computed (gas phase, 298.15 K)

## C17H21F3N2O2 (±1 kcal/mol)

isomer,ΔH relative to the lowest isomer listed (kcal/mol)
COC(=O)c1nc(F)c(C(F)F)cc1CN[C@H]1CC[C@@H]2CCC[C@@H]21,0.0
COc1cc(CN)c(C=O)cc1/C=N/[C@H]1CCC[C@@H](C(F)(F)F)C1,2.0

## C11H12ClN3O4 (±0.3 kcal/mol)

isomer,ΔH relative to the lowest isomer listed (kcal/mol)
CO[C@H]1CC[C@H](Cl)c2nnc(C(=O)O)c(C(N)=O)c21,0.0
CO[C@H]1CC[C@@H](Cl)c2nnc(C(=O)O)c(C(N)=O)c21,0.2

## C9H14O2S (±0.2 kcal/mol)

isomer,ΔH relative to the lowest isomer listed (kcal/mol)
C=C(CO/C=C\C1CC1)[S@](C)=O,0.0
C=C(CO/C=C/C1CC1)[S@](C)=O,1.2

## C12H10O2 (±0.6 kcal/mol)

isomer,ΔH relative to the lowest isomer listed (kcal/mol)
Cc1cccc2ccc(C(=O)O)cc12,0.0
Cc1ccc2cccc(C(=O)O)c2c1,2.7

## C10H18N2O2 (±0.2 kcal/mol)

isomer,ΔH relative to the lowest isomer listed (kcal/mol)
CC(=O)N[C@H]1CCC[C@H]2COCN[C@@H]21,0.0
CC(=O)N[C@H]1CCC[C@@H]2COCN[C@H]21,3.4
CC(=O)N[C@H]1CCC[C@@H]2COCN[C@@H]21,3.9
CC(=O)N[C@H]1CCC[C@H]2COCN[C@H]21,4.0

## C9H8FNO (±0.5 kcal/mol)

isomer,ΔH relative to the lowest isomer listed (kcal/mol)
CC(=O)/N=C/c1ccc(F)cc1,0.0
N#C[C@](O)(F)Cc1ccccc1,1.0
O=C(/C=C/F)Cc1ccncc1,16.8
NCC(=C=O)c1ccc(F)cc1,18.3
O=C=C(CCF)c1ccncc1,20.4